One bond to hydrogen stretched or pressed: calculated positions (Å) and forces (eV/Å, ±0.009); atoms in the order of the SMILES, hydrogens last

| molecule | bond | relaxed length (Å) | length (Å) | force on H, away from its neighbour (eV/Å) | energy above the relaxed shape (eV) |
| --- | --- | --- | --- | --- | --- |
| C/C(=C/N(C)C)C(F)F | C6–H18 | 1.086 | 0.956 | 6.482 | 0.371 |
| COc1ccc(C[SiH2]N(C)C)cc1 | C7–H19 | 1.092 | 1.420 | -4.361 | 0.971 |

C/C(=C/N(C)C)C(F)F:

atom x y z Fx Fy Fz
C1 -0.446 0.042 -2.593 -0.009 -0.021 -0.024
C2 -0.507 0.205 -1.107 0.043 -0.031 0.034
C3 0.151 -0.595 -0.259 -0.010 0.024 -0.004
N4 0.188 -0.409 1.142 0.010 -0.110 0.051
C5 0.448 -1.658 1.838 -0.004 -0.006 0.018
C6 1.137 0.622 1.554 1.263 -5.287 2.927
C7 -1.325 1.327 -0.568 0.004 0.023 0.022
F8 -2.507 1.412 -1.239 -0.018 0.003 -0.016
F9 -0.693 2.527 -0.766 0.007 -0.006 0.001
H10 -0.017 0.928 -3.061 -0.001 0.008 -0.004
H11 0.169 -0.816 -2.855 -0.002 0.006 0.001
H12 -1.442 -0.098 -3.011 0.007 0.006 0.007
H13 0.711 -1.443 -0.656 -0.005 0.013 -0.001
H14 -0.303 -2.396 1.567 0.003 -0.002 -0.003
H15 1.443 -2.063 1.604 -0.018 0.004 0.002
H16 0.392 -1.489 2.913 -0.002 -0.005 -0.031
H17 2.175 0.336 1.336 0.021 -0.084 0.062
H18 0.948 1.443 1.102 -1.318 5.546 -3.086
H19 1.041 0.782 2.627 0.029 -0.075 0.040
H20 -1.536 1.226 0.493 -0.002 -0.004 0.004

COc1ccc(C[SiH2]N(C)C)cc1:

atom x y z Fx Fy Fz
C1 0.133 -4.083 -1.696 -0.009 -0.044 0.033
O2 -0.895 -3.128 -1.858 0.014 0.030 0.001
C3 -0.568 -1.830 -1.608 -0.051 0.006 -0.004
C4 -1.601 -0.902 -1.761 0.055 -0.038 0.017
C5 -1.368 0.442 -1.528 -0.026 0.106 0.008
C6 -0.106 0.907 -1.138 0.374 0.064 -0.041
C7 0.119 2.351 -0.794 3.422 0.758 -0.218
Si8 -0.451 2.674 0.974 0.282 0.078 0.049
N9 0.111 1.539 2.120 -0.032 -0.002 -0.015
C10 1.495 1.530 2.547 0.018 -0.026 0.006
C11 -0.550 0.262 2.315 0.011 -0.018 -0.008
C12 0.909 -0.032 -0.995 0.029 -0.072 0.027
C13 0.695 -1.392 -1.225 -0.012 0.003 0.000
H14 0.961 -3.895 -2.382 0.010 0.008 -0.013
H15 0.509 -4.089 -0.671 -0.007 -0.002 -0.019
H16 -0.313 -5.046 -1.922 0.009 0.022 0.002
H17 -2.574 -1.257 -2.064 -0.024 -0.001 -0.008
H18 -2.180 1.147 -1.647 -0.012 0.000 -0.008
H19 1.496 2.679 -0.909 -4.235 -0.981 0.343
H20 -0.426 3.011 -1.473 0.272 0.074 -0.081
H21 -1.928 2.604 0.988 0.003 -0.020 -0.044
H22 0.027 4.015 1.380 -0.026 -0.005 -0.002
H23 1.565 1.261 3.605 -0.011 0.004 -0.005
H24 1.937 2.518 2.424 0.003 0.017 -0.009
H25 2.100 0.811 1.981 -0.013 0.013 0.005
H26 -0.529 -0.013 3.373 -0.002 -0.002 0.007
H27 -0.072 -0.543 1.744 -0.006 0.013 0.006
H28 -1.590 0.324 1.999 0.000 0.002 0.002
H29 1.897 0.296 -0.695 -0.043 0.012 -0.028
H30 1.514 -2.084 -1.107 0.007 0.002 0.002